Relaxed molecules: calculated positions (Å); atoms in the order of the SMILES, hydrogens last

26
C9H13NO3
C -2.611 0.583 2.800
C -2.082 1.873 2.265
O -2.208 2.959 2.746
O -1.397 1.641 1.090
C -0.855 2.731 0.448
N -0.243 2.610 -0.641
C -0.116 1.338 -1.248
O -0.940 0.924 -2.024
C 1.171 0.628 -0.910
C 1.250 -0.753 -1.513
C 2.443 -1.655 -1.127
C 1.473 -2.858 -1.134
C 0.309 -1.854 -0.979
H -3.188 0.775 3.697
H -3.227 0.101 2.045
H -1.780 -0.083 3.022
H -0.997 3.676 0.952
H 1.996 1.262 -1.243
H 1.248 0.577 0.181
H 1.156 -0.692 -2.598
H 3.305 -1.680 -1.790
H 2.780 -1.433 -0.113
H 1.599 -3.617 -0.368
H 1.449 -3.337 -2.111
H -0.615 -2.034 -1.523
H 0.077 -1.680 0.074

Bonds of each atom but hydrogen, with their lengths:
C1: C2 1.493, H14 1.084, H15 1.087, H16 1.088
C2: C1 1.493, O3 1.194, O4 1.380
O3: C2 1.194
O4: C2 1.380, C5 1.376
C5: O4 1.376, N6 1.255, H17 1.080
N6: C5 1.255, C7 1.415
C7: N6 1.415, O8 1.205, C9 1.508
O8: C7 1.205
C9: C7 1.508, C10 1.509, H18 1.092, H19 1.095
C10: C9 1.509, C11 1.545, C13 1.544, H20 1.091
C11: C10 1.545, C12 1.545, H21 1.088, H22 1.091
C12: C11 1.545, C13 1.545, H23 1.086, H24 1.088
C13: C10 1.544, C12 1.545, H25 1.087, H26 1.092

Double bonds: C2=O3, C5=N6, C7=O8

SMILES: CC(=O)O/C=N\C(=O)CC1CCC1


18
C6H9NO2
O -0.956 -0.562 1.331
C -0.901 -0.677 0.108
C 0.349 -0.360 -0.663
C 1.437 0.247 0.169
C 2.489 1.078 -0.506
C 1.454 1.733 0.370
N -1.953 -1.122 -0.694
C -3.057 -1.432 -0.101
O -3.326 -1.383 1.183
H 0.067 0.298 -1.488
H 0.668 -1.294 -1.136
H 1.757 -0.348 1.013
H 2.405 1.219 -1.574
H 3.500 1.016 -0.135
H 0.679 2.308 -0.117
H 1.767 2.112 1.330
H -3.892 -1.780 -0.698
H -2.490 -1.054 1.609

Bonds of each atom but hydrogen, with their lengths:
O1: C2 1.230
C2: O1 1.230, C3 1.502, N7 1.396
C3: C2 1.502, C4 1.498, H10 1.092, H11 1.094
C4: C3 1.498, C5 1.501, C6 1.500, H12 1.081
C5: C4 1.501, C6 1.506, H13 1.081, H14 1.079
C6: C4 1.500, C5 1.506, H15 1.081, H16 1.079
N7: C2 1.396, C8 1.291
C8: N7 1.291, O9 1.313, H17 1.084
O9: C8 1.313, H18 0.994

Double bonds: O1=C2, N7=C8

SMILES: O=C(CC1CC1)/N=C\O


18
C5H11NO
C -1.399 -0.315 1.957
C -0.648 0.533 0.939
C -0.731 -0.067 -0.437
N 0.136 -1.227 -0.724
C 0.334 0.036 -1.457
C 1.678 0.694 -1.213
O 2.336 0.167 -0.084
H -1.319 0.106 2.957
H -0.988 -1.325 1.980
H -2.457 -0.387 1.705
H -1.071 1.539 0.901
H 0.397 0.634 1.227
H -1.740 -0.140 -0.830
H -0.341 -1.911 -1.296
H 0.006 0.060 -2.490
H 1.551 1.768 -1.063
H 2.294 0.553 -2.108
H 1.957 -0.716 0.036

Bonds of each atom but hydrogen, with their lengths:
C1: C2 1.523, H8 1.088, H9 1.091, H10 1.090
C2: C1 1.523, C3 1.503, H11 1.092, H12 1.089
C3: C2 1.503, N4 1.476, C5 1.478, H13 1.085
N4: C3 1.476, C5 1.474, H14 1.011
C5: C3 1.478, N4 1.474, C6 1.516, H15 1.084
C6: C5 1.516, O7 1.409, H16 1.092, H17 1.096
O7: C6 1.409, H18 0.968

SMILES: CC[C@@H]1N[C@@H]1CO


30
C8H17O4P
C 1.141 2.492 1.622
O 0.695 1.968 0.391
C 0.949 0.576 0.269
C 2.394 0.261 -0.152
C 2.331 0.073 -1.667
C 1.013 -0.675 -1.854
C 0.073 0.067 -0.893
P -1.371 -0.852 -0.389
O -2.304 -1.194 -1.463
O -2.029 -0.027 0.801
C -2.905 1.058 0.469
O -0.735 -2.063 0.402
C -1.609 -3.107 0.855
H 2.222 2.388 1.742
H 0.887 3.549 1.629
H 0.644 1.993 2.459
H 0.697 0.093 1.217
H 2.710 -0.672 0.318
H 3.081 1.044 0.166
H 3.189 -0.465 -2.066
H 2.278 1.044 -2.161
H 0.638 -0.671 -2.875
H 1.129 -1.715 -1.542
H -0.311 0.960 -1.394
H -3.598 0.755 -0.313
H -3.448 1.308 1.375
H -2.322 1.918 0.144
H -2.266 -3.421 0.046
H -0.975 -3.930 1.165
H -2.199 -2.754 1.698

Bonds of each atom but hydrogen, with their lengths:
C1: O2 1.410, H14 1.093, H15 1.087, H16 1.094
O2: C1 1.410, C3 1.420
C3: O2 1.420, C4 1.538, C7 1.542, H17 1.093
C4: C3 1.538, C5 1.528, H18 1.091, H19 1.089
C5: C4 1.528, C6 1.527, H20 1.088, H21 1.091
C6: C5 1.527, C7 1.535, H22 1.088, H23 1.092
C7: C3 1.542, C6 1.535, P8 1.784, H24 1.094
P8: C7 1.784, O9 1.463, O10 1.590, O12 1.580
O9: P8 1.463
O10: P8 1.590, C11 1.433
C11: O10 1.433, H25 1.088, H26 1.085, H27 1.089
O12: P8 1.580, C13 1.435
C13: O12 1.435, H28 1.088, H29 1.084, H30 1.088

Double bond: P8=O9

SMILES: CO[C@@H]1CCC[C@H]1P(=O)(OC)OC